## Reaction energies, calculated (gas phase, 298.15 K, ±0.6 kcal/mol)

reaction	type	heat of reaction (kcal/mol)	Gibbs energy of reaction (kcal/mol)
O=CCC=Cc1ccncc1 + 1,3-butadiene, C=CC=C -> O=CCC1CC=CCC1c1ccncc1	Diels-Alder reaction with 1,3-butadiene	-38.5	-23.1
O=CCC=Cc1ccncc1 + hydrogen chloride, Cl -> O=CCC(Cl)Cc1ccncc1	addition of hydrogen chloride to the C=C bond	-13.6	-2.2
O=CCC=Cc1ccncc1 + chlorine, ClCl -> O=CCC=Cc1ccnc(Cl)c1 + hydrogen chloride, Cl	chlorination of the aromatic ring	-30.9	-30.3
O=CCC=Cc1ccncc1 + hydrogen, [H][H] -> O=CCCCc1ccncc1	hydrogenation of the C=C bond	-27.9	-18.5
O=CCC=Cc1ccncc1 + hydrogen, [H][H] -> OCCC=Cc1ccncc1	hydrogenation of the C=O bond	-18.3	-9.3
O=CCC=Cc1ccncc1 + methane, C -> C=CCC=O + Cc1ccncc1	exchange of groups with methane	6.7	3.7
O=CCC=Cc1ccncc1 + hydrogen bromide, Br -> O=CCCC(Br)c1ccncc1	addition of hydrogen bromide to the C=C bond	-15.6	-4.0
O=CCC=Cc1ccncc1 + hydrogen bromide, Br -> O=CCC(Br)Cc1ccncc1	addition of hydrogen bromide to the C=C bond	-15.5	-4.0
O=NOC=CCO + 1,3-butadiene, C=CC=C -> O=NOC1CC=CCC1CO	Diels-Alder reaction with 1,3-butadiene	-41.9	-26.9
O=NOC=CCO + methane, C -> C=CON=O + ethanol, CCO	exchange of groups with methane	3.6	1.8
O=NOC=CCO + water, O -> O=NOCC(O)CO	addition of water to the C=C bond	-11.7	-0.1
O=NOC=CCO + hydrogen, [H][H] -> O=NOCCCO	hydrogenation of the C=C bond	-29.1	-20.4
O=NOC=CCO + hydrogen bromide, Br -> O=NOCC(Br)CO	addition of hydrogen bromide to the C=C bond	-17.1	-6.1
O=NOC=CCO + water, O -> O=NOC(O)CCO	addition of water to the C=C bond	-18.5	-6.5
O=NOC=CCO + hydrogen bromide, Br -> O=NOC(Br)CCO	addition of hydrogen bromide to the C=C bond	-17.5	-6.7
O=NOC=CCO -> O=CC=CON=O + hydrogen, [H][H]	loss of hydrogen from the alcohol	13.4	5.0
O=NOC=CC[N+](=O)[O-] + chlorine, ClCl -> O=NOC=CC(Cl)[N+](=O)[O-] + hydrogen chloride, Cl	chlorination of a saturated carbon	-24.3	-23.7
O=NOC=CC[N+](=O)[O-] + hydrogen bromide, Br -> O=NOCC(Br)C[N+](=O)[O-]	addition of hydrogen bromide to the C=C bond	-14.6	-3.7
O=NOC=CC[N+](=O)[O-] + hydrogen bromide, Br -> O=NOC(Br)CC[N+](=O)[O-]	addition of hydrogen bromide to the C=C bond	-16.0	-5.3
O=NOC=CC[N+](=O)[O-] + hydrogen chloride, Cl -> O=NOCC(Cl)C[N+](=O)[O-]	addition of hydrogen chloride to the C=C bond	-12.6	-1.7
O=NOC=CC[N+](=O)[O-] + methane, C -> CC=CON=O + nitromethane, C[N+](=O)[O-]	exchange of groups with methane	2.2	-0.7
O=NOC=CC[N+](=O)[O-] + 3 hydrogen, [H][H] -> NCC=CON=O + 2 water, O	reduction of the nitro group with hydrogen	-104.0	-100.6
O=NOC=CC[N+](=O)[O-] + hydrogen, [H][H] -> O=NOCCC[N+](=O)[O-]	hydrogenation of the C=C bond	-29.5	-20.5
O=NOC=CC[N+](=O)[O-] + water, O -> O=[N+]([O-])CC=CO + O=NO	hydrolysis of the nitrite	-0.8	-0.9